## Electron affinities of radicals (computed, gas phase, 298.15 K, machine-learned potential, ±0.4 kcal/mol)

| radical | anion | electron affinity (kcal/mol) |
| --- | --- | --- |
| CC([O])C(C)(C)C | CC([O-])C(C)(C)C | 46.4 |